## Reaction enthalpies from bond strengths, computed (gas phase, 298.15 K, bond dissociation enthalpies in kcal/mol, machine-learned potential, ±0.6 kcal/mol)

CC(=O)Nc1ccc(CN)cc1 + hydrogen sulfide, S → NS + CC(=O)Nc1ccc(C)cc1
Broken: N-C in CC(=O)Nc1ccc(CN)cc1 72.6, S-H in hydrogen sulfide, S 90.9
Formed: N-S in NS 66.6, C-H in CC(=O)Nc1ccc(C)cc1 88.8
ΔH = 163.5 - 155.4 = 8.1 kcal/mol

CC(=O)Nc1ccc(N)cc1 + hydrogen chloride, Cl → Nc1ccc(NC(=O)CCl)cc1 + hydrogen, [H][H]
Broken: C-H in CC(=O)Nc1ccc(N)cc1 97.7, Cl-H in hydrogen chloride, Cl 103.0
Formed: C-Cl in Nc1ccc(NC(=O)CCl)cc1 79.9, H-H in hydrogen, [H][H] 104.1
ΔH = 200.7 - 184.0 = 16.7 kcal/mol